Geometry and vibrations (computed, gas phase, Å, at the energy minimum)

CO[C@]1(F)C[C@@H](P(C)C)Cc2nnsc21, C9H14FN2OPS:

29
CO[C@]1(F)C[C@@H](P(C)C)Cc2nnsc21
C -0.4140 -1.8823 1.1630
H -1.9805 0.8505 1.2837
C 2.0096 -2.8797 -0.0926
C -0.3491 0.6578 -0.1306
C -0.1164 -1.8370 -0.3102
P -0.9656 2.1768 -0.9955
H 0.7439 0.7041 -0.0808
H 0.1061 3.1802 -2.9154
H -0.0367 1.4416 -3.1304
H 1.5678 -3.8455 -0.3347
H -0.4249 1.3268 1.9388
N -0.8966 -2.2518 3.5299
H -1.8261 -0.7227 -0.9082
H -0.2452 4.4185 -0.4492
N -1.0170 -1.0152 3.1992
S -0.4552 -3.2067 2.2139
C -0.9147 0.5986 1.2932
H 2.1255 -2.7827 0.9871
F -0.6882 -2.9649 -0.8922
C 0.2065 2.2204 -2.4094
O 1.2271 -1.8145 -0.6215
H 0.8852 3.2363 0.2366
H 1.2414 2.0977 -2.0855
C -0.1688 3.4560 0.0555
H -0.4075 -0.5445 -1.9507
C -0.7586 -0.7664 1.8802
C -0.7424 -0.5952 -0.9155
H 2.9812 -2.7982 -0.5678
H -0.6869 3.5419 1.0092

Frequencies (harmonic, cm-1): 40, 56, 82, 100, 119, 130, 190, 196, 205, 215, 224, 231, 254, 268, 285, 310, 354, 376, 426, 458, 487, 564, 590, 632, 643, 652, 691, 696, 729, 800, 827, 845, 858, 879, 906, 922, 964, 966, 1024, 1053, 1079, 1098, 1114, 1176, 1184, 1196, 1219, 1235, 1245, 1282, 1292, 1316, 1323, 1334, 1364, 1376, 1404, 1465, 1470, 1476, 1477, 1480, 1486, 1488, 1509, 1517, 1557, 3016, 3023, 3026, 3027, 3038, 3059, 3097, 3113, 3114, 3115, 3119, 3130, 3130, 3162
Zero-point energy: 6.173 eV
Entropy at 298.15 K (vibrations below 60 cm^-1 counted as 60): 526.4 J/(mol K)
Rotational constants (GHz): 0.809, 0.335, 0.266

CC(=O)Nc1cc(S)ccc1Br, C8H8BrNOS:

20
CC(=O)Nc1cc(S)ccc1Br
C -1.2382 0.7788 -1.0552
N -0.7515 -0.5477 0.8960
C 1.4427 0.9236 -1.7145
C -0.3013 0.1405 -0.2322
H 1.7694 -0.2748 0.0499
S 3.1351 1.0467 -2.1867
C 0.4982 1.5558 -2.5205
O 1.1968 -1.3062 1.8248
C -0.8448 -1.7572 2.9820
H -0.9382 -0.9951 3.7550
H -1.7487 -0.5310 1.0333
Br -3.0844 0.7036 -0.6383
H -1.8426 -2.0505 2.6620
H -0.3258 -2.6118 3.4030
H -1.5912 1.9612 -2.7971
H 0.8043 2.1045 -3.3997
C -0.8450 1.4778 -2.1844
C 1.0496 0.2198 -0.5800
H 3.6281 0.3630 -1.1500
C -0.0125 -1.2009 1.8526

Frequencies (harmonic, cm-1): 40, 50, 76, 85, 117, 144, 166, 228, 252, 279, 294, 348, 417, 443, 510, 551, 559, 596, 633, 673, 713, 735, 816, 906, 912, 952, 958, 976, 1027, 1045, 1058, 1133, 1162, 1252, 1272, 1304, 1307, 1405, 1446, 1474, 1488, 1498, 1563, 1626, 1628, 1765, 2719, 3055, 3130, 3168, 3195, 3213, 3244, 3601
Zero-point energy: 3.918 eV
Entropy at 298.15 K (vibrations below 60 cm^-1 counted as 60): 479.1 J/(mol K)
Rotational constants (GHz): 0.668, 0.429, 0.262

CCOc1nc2ccccc2c2c1C[C@H](C=O)C2, C15H15NO2:

33
CCOc1nc2ccccc2c2c1C[C@H](C=O)C2
C 1.9045 2.5965 2.6493
C -3.7363 0.5309 0.2052
H -3.5524 -1.1277 1.4755
H -2.2594 1.2480 2.1727
O -3.7873 1.7160 0.4179
C 0.7254 1.9127 2.4702
C 0.4488 -0.6249 -0.8184
C 0.5679 1.0382 1.3746
H -2.4175 -1.2108 -1.0742
H 1.6730 -0.5928 -3.1458
H 3.8864 2.9692 1.8821
N 1.5567 0.0323 -0.6325
H -1.7483 -0.3098 2.8310
C -2.8678 -0.4540 0.9555
H 3.6340 1.4395 -0.0493
C -1.9996 -1.2340 -0.0657
H -1.8978 -2.2849 0.2092
H 1.8960 -2.6822 -4.5074
H 2.3069 -1.9042 -2.1606
H 0.8371 -3.5352 -3.3791
C 2.8316 1.5800 0.6607
H 2.0205 3.2671 3.4886
C 2.9629 2.4267 1.7361
C -0.6173 0.3010 1.1155
H -0.0938 2.0411 3.1651
H 0.1977 -2.2166 -4.3664
C 1.0671 -2.5636 -3.8116
C 1.4427 -1.5760 -2.7369
C -0.6838 -0.5211 0.0322
H -4.3502 0.0798 -0.5968
C 1.6327 0.8657 0.4554
C -1.8933 0.2565 1.9089
O 0.3131 -1.4636 -1.8612

Frequencies (harmonic, cm-1): 36, 49, 68, 96, 108, 115, 124, 158, 206, 256, 277, 304, 314, 326, 333, 369, 449, 452, 488, 542, 548, 576, 622, 649, 671, 713, 731, 760, 772, 790, 818, 829, 879, 889, 911, 917, 936, 964, 971, 998, 999, 1042, 1046, 1052, 1085, 1094, 1144, 1147, 1160, 1186, 1188, 1199, 1202, 1230, 1262, 1284, 1301, 1326, 1330, 1353, 1365, 1382, 1410, 1416, 1429, 1440, 1469, 1481, 1495, 1499, 1501, 1507, 1530, 1558, 1624, 1652, 1669, 1782, 2915, 3041, 3046, 3051, 3060, 3060, 3080, 3103, 3104, 3132, 3138, 3179, 3188, 3202, 3210
Zero-point energy: 7.337 eV
Entropy at 298.15 K (vibrations below 60 cm^-1 counted as 60): 522.9 J/(mol K)
Rotational constants (GHz): 0.438, 0.407, 0.227

COc1ccc(COCC#N)cc1, C10H11NO2:

24
COc1ccc(COCC#N)cc1
O 0.2356 2.8397 -1.4464
H -0.2878 -2.4738 -0.0822
C -1.3227 1.7254 -2.8802
H 0.2758 -0.8065 -1.7896
C -0.5582 -3.3052 2.2576
C 1.1527 1.7394 -1.4424
C 0.1824 -1.1696 1.5707
H -0.7264 -3.8188 3.1979
C -1.1014 2.4545 -1.6144
H 0.1911 -3.8442 1.6760
H -1.4471 1.8137 -0.7991
O -0.1054 -2.0084 2.5975
H 1.1663 1.2719 -2.4307
N -1.4655 1.1245 -3.8575
H 1.2960 2.0142 1.2550
H -1.6941 3.3654 -1.6245
C 0.3845 -0.5496 -0.7434
H 0.7198 0.3363 2.9894
H 2.1197 2.2033 -1.2638
C 0.8350 0.7149 -0.3937
C 0.9522 1.0298 0.9652
C 0.6302 0.1041 1.9380
H -1.4919 -3.2607 1.6950
C 0.0593 -1.5002 0.2257

Frequencies (harmonic, cm-1): 32, 39, 66, 109, 124, 183, 230, 257, 268, 335, 358, 371, 397, 424, 480, 525, 584, 605, 646, 726, 773, 830, 840, 860, 899, 934, 960, 983, 994, 1031, 1059, 1081, 1131, 1141, 1183, 1196, 1214, 1245, 1272, 1292, 1316, 1339, 1359, 1388, 1408, 1457, 1480, 1486, 1507, 1508, 1517, 1557, 1631, 1665, 2289, 3025, 3034, 3040, 3094, 3119, 3130, 3161, 3176, 3180, 3207, 3224
Zero-point energy: 5.268 eV
Entropy at 298.15 K (vibrations below 60 cm^-1 counted as 60): 461.0 J/(mol K)
Rotational constants (GHz): 1.663, 0.420, 0.368

NC[C@H](CCCl)CC(=O)O, C6H12ClNO2:

22
NC[C@H](CCCl)CC(=O)O
Cl -1.1996 -0.9803 -3.2009
H 1.4221 2.8245 1.7291
H -0.7030 1.4446 -1.5807
H -1.5574 1.5960 0.7024
O 1.0278 0.7194 2.4394
H 0.9861 -0.9807 -2.3633
C 0.3184 1.3225 1.6716
O 0.6040 2.5803 1.2768
C 0.2701 -0.1872 -2.5543
N -0.2173 -1.9760 1.4702
C -0.6205 -0.1576 -0.1481
C 0.2698 -1.3337 0.2530
H 0.1346 -1.4735 2.2757
H 1.3081 -0.9871 0.3406
C -0.9266 0.7748 1.0369
H 0.6496 0.4436 -3.3521
C -0.0280 0.6300 -1.3139
H 0.1424 -2.9177 1.5341
H 0.2412 -2.0705 -0.5499
H 0.9163 1.0916 -1.0069
H -1.4546 0.2039 1.7973
H -1.5836 -0.5669 -0.4569

Frequencies (harmonic, cm-1): 35, 42, 85, 104, 148, 184, 213, 258, 302, 320, 417, 453, 461, 514, 577, 655, 693, 744, 799, 862, 874, 895, 917, 970, 1026, 1040, 1076, 1114, 1133, 1163, 1195, 1216, 1234, 1273, 1311, 1320, 1343, 1361, 1375, 1400, 1418, 1440, 1478, 1495, 1498, 1511, 1670, 1801, 2975, 3023, 3065, 3078, 3080, 3086, 3099, 3140, 3156, 3505, 3593, 3759
Zero-point energy: 5.081 eV
Entropy at 298.15 K (vibrations below 60 cm^-1 counted as 60): 442.0 J/(mol K)
Rotational constants (GHz): 1.818, 0.597, 0.498

C#C[C@H](C)Br, C4H5Br:

10
C#C[C@H](C)Br
H 0.0570 -0.6207 -2.1526
H -1.0742 -1.2107 -0.0309
C -0.5911 -0.2437 -0.1371
C -0.0917 0.2068 1.1485
H 0.7371 0.8919 3.1436
C 0.4800 -0.2797 -1.2113
Br -2.0515 0.9398 -0.7125
H 1.2712 -0.9630 -0.9037
H 0.9077 0.7100 -1.3509
C 0.3554 0.5693 2.2069

Frequencies (harmonic, cm-1): 143, 207, 265, 282, 401, 520, 618, 655, 666, 874, 1006, 1099, 1120, 1222, 1347, 1416, 1494, 1500, 2177, 3050, 3113, 3133, 3153, 3464
Zero-point energy: 2.041 eV
Entropy at 298.15 K (vibrations below 60 cm^-1 counted as 60): 330.8 J/(mol K)
Rotational constants (GHz): 5.308, 2.061, 1.558